**Conformers, computed (isolated molecules, atoms numbered as in the SMILES, hydrogens last, machine-learned potential, ±0.4 kJ/mol)**

C[Si](C)(C)N1CNC[C@@H]2NCS[C@H]21:

conformer  shape                                                                            energy above the lowest (kJ/mol)
1          C1-Si2-N5-C6 135°; Si2 on N5 axial; N10 on C9 equatorial; S12 on C13 equatorial  0.0
2          C1-Si2-N5-C6 -97°; Si2 on N5 axial; N10 on C9 equatorial; S12 on C13 equatorial  17.1
3          C1-Si2-N5-C6 57°                                                                 22.6
4          C1-Si2-N5-C6 177°                                                                34.5

C=C[C@@H]1C[C@H](c2ccccc2)C(=O)O1:

conformer  shape                                 energy above the lowest (kJ/mol)
1          C1-C2-C3-C4 -120°; C4-C5-C6-C7 -78°   0.0
2          C1-C2-C3-C4 115°; C4-C5-C6-C7 96°     1.1
3          C1-C2-C3-C4 -117°; C4-C5-C6-C7 -173°  1.8
4          C1-C2-C3-C4 115°; C4-C5-C6-C7 -174°   3.0
5          C1-C2-C3-C4 -18°; C4-C5-C6-C7 105°    3.7